**Calculated reaction thermochemistry (gas phase, 298.15 K, machine-learned potential, ±3 kJ/mol)**

reaction,type,reaction enthalpy (kJ/mol),ΔG (kJ/mol),log10 K
CN(C)C1COC(F)C1 + ClCl = CN(C)C1COC(F)(Cl)C1 + Cl,chlorination of a saturated carbon,-125.2,-122.8,21.5
CN(C)C1COC(F)C1 + ClCl = CN(CCl)C1COC(F)C1 + Cl,chlorination of a saturated carbon,-139.9,-138.2,24.2
CN(C)C1COC(N)C1 + ClCl = CN(CCl)C1COC(N)C1 + Cl,chlorination of a saturated carbon,-143.7,-142.0,24.9
CN(C)C1COC(N)C1 + ClCl = CN(C)C1(Cl)COC(N)C1 + Cl,chlorination of a saturated carbon,-153.7,-149.2,26.1
CN(C)C1COC(N[N+](=O)[O-])C1 + ClCl = CN(C)C1CC(N[N+](=O)[O-])OC1Cl + Cl,chlorination of a saturated carbon,-143.2,-139.2,24.4
CN(C)C1COC(N[N+](=O)[O-])C1 + ClCl = CN(C)C1COC(N[N+](=O)[O-])C1Cl + Cl,chlorination of a saturated carbon,-114.3,-111.8,19.6